**Calculated reaction thermochemistry (isolated molecules, 298.15 K, ±0.7 kcal/mol)**

reaction	ΔH (kcal/mol)	ΔG (kcal/mol)
O=C=C(CCl)B(O)O + Cl (hydrogen chloride) → CC(=C=O)B(O)O + ClCl (chlorine)	29.0	28.2
CC (ethane) + O=C=CB(O)O → CC(=C=O)B(O)O + C (methane)	-0.7	-0.3
COC(C)(O)c1cccc(C(=O)C[N+](=O)[O-])c1 → CC(=O)c1cccc(C(=O)C[N+](=O)[O-])c1 + CO (methanol)	7.1	-6.6
CC(=O)c1cc(Cl)cc(C(=O)C[N+](=O)[O-])c1 + Cl (hydrogen chloride) → CC(=O)c1cccc(C(=O)C[N+](=O)[O-])c1 + ClCl (chlorine)	27.8	27.0
O=[N+]([O-])C1CCC(S)CC1Cl + Cl (hydrogen chloride) → O=[N+]([O-])C1CCC(S)CC1 + ClCl (chlorine)	29.3	28.6
O=[N+]([O-])C1(Cl)CCC(S)CC1 + Cl (hydrogen chloride) → O=[N+]([O-])C1CCC(S)CC1 + ClCl (chlorine)	27.1	25.9
CCCP(C)C + CO (methanol) → CP(C)CCCO + C (methane)	-6.8	-4.0
CCO (ethanol) + CCP(C)C → CP(C)CCCO + C (methane)	-3.9	-1.1
CCCC1C(=O)NC(=O)C1Br → C=CCC1C(=O)NC(=O)C1Br + [H][H] (hydrogen)	30.1	21.6
C=CCC1C(=O)NC(=O)C1N + Br (hydrogen bromide) → C=CCC1C(=O)NC(=O)C1Br + N (ammonia)	0.4	-0.1
O=C(O)C(Cl)CB(O)O + Cl (hydrogen chloride) → O=C(O)CCB(O)O + ClCl (chlorine)	26.2	25.7
COC(=O)CCB(O)O + O (water) → O=C(O)CCB(O)O + CO (methanol)	6.6	4.8
CC[SiH2]c1ccc(OC)cc1 + FCF → COc1ccc([SiH2]CC(F)F)cc1 + C (methane)	-10.8	-8.5
COc1ccc([SiH2]CC(F)F)c(Cl)c1 + Cl (hydrogen chloride) → COc1ccc([SiH2]CC(F)F)cc1 + ClCl (chlorine)	30.8	29.8